Conformers, computed (gas phase, atoms numbered as in the SMILES, hydrogens last, machine-learned potential, ±0.1 kcal/mol):

O=C(O[C@@H]1CC[C@@H]2CCCC[C@@]23NCC[C@@H]3O1)[C@H]1CCCN1

conformer  shape                                                                                                                                              ΔE (kcal/mol)
1          O1-C2-O3-C4 8°; C2-O3-C4-C5 -160°; O1-C2-C18-C19 123°; C6 on C7 axial; N13 on C12 axial; C16 on C12 equatorial                                     0.00
2          O1-C2-O3-C4 5°; C2-O3-C4-C5 -152°; O1-C2-C18-C19 -130°; C6 on C7 axial; N13 on C12 axial; C16 on C12 equatorial                                    0.73
3          O1-C2-O3-C4 3°; C2-O3-C4-C5 -156°; O1-C2-C18-C19 -139°; C6 on C7 axial; N13 on C12 axial; C16 on C12 equatorial                                    0.78
4          O1-C2-O3-C4 10°; C2-O3-C4-C5 -161°; O1-C2-C18-C19 -101°; C6 on C7 axial; N13 on C12 axial; C16 on C12 equatorial; hydrogen bond N22-H···O1 2.20 Å  1.59
5          O1-C2-O3-C4 5°; C2-O3-C4-C5 -158°; O1-C2-C18-C19 11°; C6 on C7 axial; N13 on C12 axial; C16 on C12 equatorial                                      4.07

O=C(O[C@@H]1CC[C@@H]2CCCC[C@]23NCC[C@@H]3O1)[C@@H]1CCCN1

conformer  shape                                                                                                                ΔE (kcal/mol)
1          O1-C2-O3-C4 5°; C2-O3-C4-C5 -164°; O1-C2-C18-C19 139°; C6 on C7 equatorial; N13 on C12 axial; C16 on C12 equatorial  0.00
2          O1-C2-O3-C4 5°; C2-O3-C4-C5 -166°; O1-C2-C18-C19 0°; C6 on C7 equatorial; N13 on C12 axial; C16 on C12 equatorial    0.44
3          O1-C2-O3-C4 4°; C2-O3-C4-C5 -165°; O1-C2-C18-C19 138°; C6 on C7 equatorial; N13 on C12 axial; C16 on C12 equatorial  0.55
4          O1-C2-O3-C4 3°; C2-O3-C4-C5 -96°; O1-C2-C18-C19 -43°; C6 on C7 equatorial; N13 on C12 axial; C16 on C12 equatorial   1.56
5          O1-C2-O3-C4 1°; C2-O3-C4-C5 -89°; O1-C2-C18-C19 133°; C6 on C7 equatorial; N13 on C12 axial; C16 on C12 equatorial   2.24

O=C(O[C@@H]1CC[C@H]2CCCC[C@@]23NCC[C@H]3O1)[C@@H]1CCCN1

conformer  shape                                                                                                                                                ΔE (kcal/mol)
1          O1-C2-O3-C4 7°; C2-O3-C4-C5 -159°; O1-C2-C18-C19 134°; C6 on C7 equatorial; N13 on C12 axial; C16 on C12 equatorial                                  0.00
2          O1-C2-O3-C4 0°; C2-O3-C4-C5 -83°; O1-C2-C18-C19 115°; C6 on C7 equatorial; N13 on C12 axial; C16 on C12 equatorial; hydrogen bond N22-H···O1 2.20 Å  0.30
3          O1-C2-O3-C4 1°; C2-O3-C4-C5 -82°; O1-C2-C18-C19 113°; C6 on C7 equatorial; N13 on C12 axial; C16 on C12 equatorial                                   1.47
4          O1-C2-O3-C4 3°; C2-O3-C4-C5 -89°; O1-C2-C18-C19 -70°; C6 on C7 equatorial; N13 on C12 axial; C16 on C12 equatorial                                   1.53
5          O1-C2-O3-C4 0°; C2-O3-C4-C5 -91°; O1-C2-C18-C19 135°; C6 on C7 equatorial; N13 on C12 axial; C16 on C12 equatorial                                   1.85

CS[C@@H]1CO[C@@H](C#N)C1

conformer  shape              ΔE (kcal/mol)
1          C1-S2-C3-C4 -170°  0.00
2          C1-S2-C3-C4 55°    0.13
3          C1-S2-C3-C4 -68°   0.20
4          C1-S2-C3-C4 -175°  0.57
5          C1-S2-C3-C4 -68°   0.74